## Computed conformers (gas phase, atoms numbered as in the SMILES, hydrogens last, from a machine-learned potential, ±0.4 kJ/mol)

### CO[C@H]([C@H](C)O)n1nc(F)c([C@](C)([C@@H](F)OC(F)(F)F)[N+](=O)[O-])n1

| conformer | shape | ΔE (kJ/mol) |
| --- | --- | --- |
| 1 | C1-O2-C3-C4 -173°; O2-C3-C4-C5 178°; C3-C4-O6-H33 -56°; O2-C3-N7-N8 -117°; C9-C11-C12-C13 5° | 0.0 |
| 2 | C1-O2-C3-C4 -169°; O2-C3-C4-C5 67°; C3-C4-O6-H33 -51°; O2-C3-N7-N8 73°; C9-C11-C12-C13 -31°; hydrogen bond O6-H···N8 2.11 Å | 0.5 |
| 3 | C1-O2-C3-C4 -168°; O2-C3-C4-C5 -47°; C3-C4-O6-H33 86°; O2-C3-N7-N8 -106°; C9-C11-C12-C13 -35° | 4.2 |
| 4 | C1-O2-C3-C4 -169°; O2-C3-C4-C5 -68°; C3-C4-O6-H33 63°; O2-C3-N7-N8 30°; C9-C11-C12-C13 -165° | 4.8 |

### CO[C@H]([C@H](C)O)n1nc(F)c([C@@](C)([C@@H](F)OC(F)(F)F)[N+](=O)[O-])n1

| conformer | shape | ΔE (kJ/mol) |
| --- | --- | --- |
| 1 | C1-O2-C3-C4 -172°; O2-C3-C4-C5 179°; C3-C4-O6-H33 -56°; O2-C3-N7-N8 -115°; C9-C11-C12-C13 19° | 0.0 |
| 2 | C1-O2-C3-C4 -172°; O2-C3-C4-C5 178°; C3-C4-O6-H33 -56°; O2-C3-N7-N8 66°; C9-C11-C12-C13 -166° | 0.0 |
| 3 | C1-O2-C3-C4 -171°; O2-C3-C4-C5 178°; C3-C4-O6-H33 -55°; O2-C3-N7-N8 -116°; C9-C11-C12-C13 164° | 1.4 |
| 4 | C1-O2-C3-C4 -170°; O2-C3-C4-C5 -56°; C3-C4-O6-H33 171°; O2-C3-N7-N8 55°; C9-C11-C12-C13 7° | 12.9 |
| 5 | C1-O2-C3-C4 65°; O2-C3-C4-C5 56°; C3-C4-O6-H33 -59°; O2-C3-N7-N8 -74°; C9-C11-C12-C13 -167°; hydrogen bond O6-H···N24 2.04 Å | 16.2 |

### CO[C@H]([C@H](CO)B(O)O)[P@](C)c1c(F)cccc1Cl

| conformer | shape | ΔE (kJ/mol) |
| --- | --- | --- |
| 1 | C1-O2-C3-C4 -126°; O2-C3-C4-C5 160°; C3-C4-C5-O6 172°; C4-C5-O6-H27 -72°; C3-C4-B7-O8 -31°; hydrogen bond O8-H···O2 1.85 Å; hydrogen bond O9-H···O6 1.91 Å | 0.0 |
| 2 | C1-O2-C3-C4 -130°; O2-C3-C4-C5 175°; C3-C4-C5-O6 -174°; C4-C5-O6-H27 178°; C3-C4-B7-O8 50° | 4.3 |
| 3 | C1-O2-C3-C4 -82°; O2-C3-C4-C5 -52°; C3-C4-C5-O6 -69°; C4-C5-O6-H27 178°; C3-C4-B7-O8 39° | 11.5 |
| 4 | C1-O2-C3-C4 -151°; O2-C3-C4-C5 76°; C3-C4-C5-O6 55°; C4-C5-O6-H27 56°; C3-C4-B7-O8 -62° | 20.4 |
| 5 | C1-O2-C3-C4 -132°; O2-C3-C4-C5 -169°; C3-C4-C5-O6 -68°; C4-C5-O6-H27 81°; C3-C4-B7-O8 -166° | 21.7 |